Enthalpies of isomers of C14H27ClN4OSi, calculated (isolated molecules, 298.15 K, from a machine-learned potential, ±0.013 eV):

isomer: enthalpy above the lowest of these (eV)
- C[Si](C)(C)O[C@@H](N1CCC(Cl)CC1)[C@]1(N)CC[C@H](C#N)N1: 0.000
- C[Si](C)(C)O[C@@H](N1CCC(Cl)CC1)[C@@]1(N)CC[C@H](C#N)N1: 0.054
- C[Si](C)(C)O[C@@H](N1CCC(Cl)CC1)[C@@]1(N)CC[C@@H](C#N)N1: 0.055